**Conformers (computed, isolated molecules, atoms numbered as in the SMILES, hydrogens last, machine-learned potential, ±0.4 kJ/mol)**

O[C@@H](Nc1nnc(OC(F)(F)F)[nH]1)c1cnccn1:

conformer: shape | ΔE (kJ/mol)
1: H20-O1-C2-N3 67°; O1-C2-N3-C4 -69°; C2-N3-C4-N5 14°; N6-C7-O8-C9 -6°; C7-O8-C9-F10 63°; hydrogen bond O1-H···N5 2.14 Å | 0.0
2: H20-O1-C2-N3 -86°; O1-C2-N3-C4 -68°; C2-N3-C4-N5 -138°; N6-C7-O8-C9 10°; C7-O8-C9-F10 59°; hydrogen bond O1-H···N19 2.10 Å; hydrogen bond N13-H···O1 2.22 Å | 5.0
3: H20-O1-C2-N3 -149°; O1-C2-N3-C4 73°; C2-N3-C4-N5 130°; N6-C7-O8-C9 -7°; C7-O8-C9-F10 63°; hydrogen bond O1-H···N19 2.00 Å | 7.2
4: H20-O1-C2-N3 -58°; O1-C2-N3-C4 60°; C2-N3-C4-N5 -16°; N6-C7-O8-C9 -5°; C7-O8-C9-F10 -180°; hydrogen bond O1-H···N5 1.98 Å | 8.4

OC(O)C#Cc1nnsn1:

1: H11-O1-C2-O3 61°; O1-C2-O3-H13 65° | 0.0
2: H11-O1-C2-O3 -80°; O1-C2-O3-H13 80° | 4.0
3: H11-O1-C2-O3 77°; O1-C2-O3-H13 -83° | 17.7

13
OC(O)C#Cc1nnsn1 conformer 1, 0.0 kJ/mol
O 0.2411 1.8247 2.1552
C 0.9819 1.5966 0.9880
O 2.3026 1.2256 1.2603
C 0.2670 0.5613 0.2267
C -0.2776 -0.3025 -0.4129
C -0.9353 -1.3177 -1.1612
N -1.9517 -0.9919 -2.0312
N -2.4227 -2.0438 -2.6110
S -1.6029 -3.3787 -2.0672
N -0.6144 -2.5972 -1.0607
H 0.6675 2.5484 2.6224
H 1.0633 2.5024 0.3868
H 2.2813 0.3727 1.7049

13
OC(O)C#Cc1nnsn1 conformer 2, 4.0 kJ/mol
O 1.9310 -1.8079 -1.3385
C 1.5390 -1.6392 -0.0059
O 2.5753 -1.2105 0.8307
C 0.3878 -0.7230 0.0835
C -0.5184 0.0719 0.1317
C -1.5787 1.0187 0.1851
N -1.3584 2.3214 -0.2023
N -2.4312 3.0289 -0.0834
S -3.6539 2.0708 0.4943
N -2.7960 0.7092 0.5987
H 1.9495 -0.9493 -1.7693
H 1.2665 -2.6293 0.3475
H 2.6875 -0.2618 0.7280

13
OC(O)C#Cc1nnsn1 conformer 3, 17.7 kJ/mol
O 1.2160 -2.4195 -0.6096
C 1.3015 -1.1074 -1.0953
O 0.9020 -0.9899 -2.4346
C 0.3942 -0.2853 -0.2885
C -0.3142 0.4164 0.3863
C -1.1559 1.2397 1.1837
N -2.5155 1.0218 1.2206
N -3.1020 1.8683 1.9970
S -1.9670 2.8898 2.6458
N -0.6858 2.2361 1.9167
H 1.9618 -2.9195 -0.9478
H 2.3215 -0.7295 -0.9767
H 1.6434 -1.2209 -2.9976

OC(O)C[C@@H]1NCC[C@@H]1O:

1: H11-O1-C2-O3 46°; O1-C2-O3-H13 81°; O1-C2-C4-C5 -63°; C2-C4-C5-N6 -67°; C8-C9-O10-H23 179°; hydrogen bond O3-H···N6 1.93 Å | 0.0
2: H11-O1-C2-O3 47°; O1-C2-O3-H13 79°; O1-C2-C4-C5 -62°; C2-C4-C5-N6 -66°; C8-C9-O10-H23 60°; hydrogen bond O3-H···N6 1.94 Å | 0.8
3: H11-O1-C2-O3 -68°; O1-C2-O3-H13 -56°; O1-C2-C4-C5 168°; C2-C4-C5-N6 -177°; C8-C9-O10-H23 172°; hydrogen bond O10-H···O3 2.04 Å | 8.7
4: H11-O1-C2-O3 -43°; O1-C2-O3-H13 -155°; O1-C2-C4-C5 180°; C2-C4-C5-N6 -68°; C8-C9-O10-H23 -180°; hydrogen bond O3-H···N6 1.94 Å | 10.4
5: H11-O1-C2-O3 -44°; O1-C2-O3-H13 -154°; O1-C2-C4-C5 179°; C2-C4-C5-N6 -69°; C8-C9-O10-H23 61°; hydrogen bond O3-H···N6 1.93 Å | 13.1

OC(O)Cc1ccccc1OC1CCCC1:

1: H17-O1-C2-O3 -49°; O1-C2-O3-H19 -93°; O1-C2-C4-C5 49°; C2-C4-C5-C6 -103°; C9-C10-O11-C12 0° | 0.0
2: H17-O1-C2-O3 -62°; O1-C2-O3-H19 115°; O1-C2-C4-C5 -56°; C2-C4-C5-C6 96°; C9-C10-O11-C12 5° | 0.5
3: H17-O1-C2-O3 -72°; O1-C2-O3-H19 -49°; O1-C2-C4-C5 -53°; C2-C4-C5-C6 -84°; C9-C10-O11-C12 12° | 1.2
4: H17-O1-C2-O3 50°; O1-C2-O3-H19 84°; O1-C2-C4-C5 -46°; C2-C4-C5-C6 108°; C9-C10-O11-C12 62° | 4.1
5: H17-O1-C2-O3 -50°; O1-C2-O3-H19 164°; O1-C2-C4-C5 -179°; C2-C4-C5-C6 102°; C9-C10-O11-C12 -2° | 8.4

OC(O)O[C@@H]1CCCCS1:

1: H11-O1-C2-O3 -40°; O1-C2-O3-H13 170°; O1-C2-O4-C5 154°; C2-O4-C5-C6 -164°; O4 on C5 axial | 0.0
2: H11-O1-C2-O3 -46°; O1-C2-O3-H13 152°; O1-C2-O4-C5 69°; C2-O4-C5-C6 -162°; O4 on C5 axial | 1.3
3: H11-O1-C2-O3 157°; O1-C2-O3-H13 -48°; O1-C2-O4-C5 -168°; C2-O4-C5-C6 -155°; O4 on C5 equatorial | 9.2
4: H11-O1-C2-O3 56°; O1-C2-O3-H13 -148°; O1-C2-O4-C5 -58°; C2-O4-C5-C6 -130°; O4 on C5 equatorial | 16.6

O[C@@H](OC(F)(F)F)c1cnc2c(c1)[C@H](S)CCN2:

1: H19-O1-C2-O3 71°; O1-C2-O3-C4 -91°; C2-O3-C4-F5 52°; O1-C2-C8-C9 15°; C12-C14-S15-H24 174° | 0.0
2: H19-O1-C2-O3 -70°; O1-C2-O3-C4 -87°; C2-O3-C4-F5 179°; O1-C2-C8-C9 -147°; C12-C14-S15-H24 -44° | 1.7
3: H19-O1-C2-O3 72°; O1-C2-O3-C4 -92°; C2-O3-C4-F5 52°; O1-C2-C8-C9 12°; C12-C14-S15-H24 -62° | 3.0
4: H19-O1-C2-O3 65°; O1-C2-O3-C4 -90°; C2-O3-C4-F5 173°; O1-C2-C8-C9 133°; C12-C14-S15-H24 -60° | 3.1
5: H19-O1-C2-O3 59°; O1-C2-O3-C4 -142°; C2-O3-C4-F5 -178°; O1-C2-C8-C9 128°; C12-C14-S15-H24 -39° | 5.2